Conformers of CC(=O)C[N@]1C[C@@H]1[S@@](C)=O (computed, isolated molecules, atoms numbered as in the SMILES, hydrogens last, ±0.4 kJ/mol)

conformer	shape	energy above the lowest (kJ/mol)
1	C1-C2-C4-N5 -171°; C2-C4-N5-C6 144°; C6-C7-S8-C9 -170°	0.0
2	C1-C2-C4-N5 -4°; C2-C4-N5-C6 162°; C6-C7-S8-C9 96°	0.4
3	C1-C2-C4-N5 164°; C2-C4-N5-C6 163°; C6-C7-S8-C9 -154°	0.6